Conformers (calculated, gas phase, atoms numbered as in the SMILES, hydrogens last, from a machine-learned potential, ±0.004 eV)

O=C(O)c1ccccc1C(=O)O

| conformer | shape | relative energy (eV) |
| --- | --- | --- |
| 1 | O1-C2-O3-H13 1°; O1-C2-C4-C5 -151°; C8-C9-C10-O11 51°; C9-C10-O12-H18 -179° | 0.000 |
| 2 | O1-C2-O3-H13 -174°; O1-C2-C4-C5 -22°; C8-C9-C10-O11 -152°; C9-C10-O12-H18 -178°; hydrogen bond O3-H···O11 1.63 Å | 0.015 |
| 3 | O1-C2-O3-H13 6°; O1-C2-C4-C5 32°; C8-C9-C10-O11 -119°; C9-C10-O12-H18 8° | 0.196 |
| 4 | O1-C2-O3-H13 174°; O1-C2-C4-C5 136°; C8-C9-C10-O11 26°; C9-C10-O12-H18 -7°; hydrogen bond O12-H···O1 1.68 Å | 0.211 |

CC(=O)C[C@H](C)OC(=O)C[C@H]1CO1

| conformer | shape | relative energy (eV) |
| --- | --- | --- |
| 1 | C1-C2-C4-C5 -136°; C2-C4-C5-C6 -176°; C4-C5-O7-C8 -145°; C5-O7-C8-O9 -6°; O7-C8-C10-C11 -81° | 0.000 |
| 2 | C1-C2-C4-C5 86°; C2-C4-C5-C6 176°; C4-C5-O7-C8 -90°; C5-O7-C8-O9 -7°; O7-C8-C10-C11 -160° | 0.009 |
| 3 | C1-C2-C4-C5 86°; C2-C4-C5-C6 176°; C4-C5-O7-C8 -90°; C5-O7-C8-O9 -6°; O7-C8-C10-C11 160° | 0.019 |
| 4 | C1-C2-C4-C5 179°; C2-C4-C5-C6 -72°; C4-C5-O7-C8 -78°; C5-O7-C8-O9 0°; O7-C8-C10-C11 -38° | 0.035 |
| 5 | C1-C2-C4-C5 -178°; C2-C4-C5-C6 -73°; C4-C5-O7-C8 -78°; C5-O7-C8-O9 1°; O7-C8-C10-C11 160° | 0.043 |

CC(=O)C[C@H](C)OC(=O)C[C@@H]1CO1

| conformer | shape | relative energy (eV) |
| --- | --- | --- |
| 1 | C1-C2-C4-C5 -178°; C2-C4-C5-C6 -74°; C4-C5-O7-C8 -78°; C5-O7-C8-O9 1°; O7-C8-C10-C11 -149° | 0.000 |
| 2 | C1-C2-C4-C5 180°; C2-C4-C5-C6 -74°; C4-C5-O7-C8 -78°; C5-O7-C8-O9 2°; O7-C8-C10-C11 -180° | 0.012 |
| 3 | C1-C2-C4-C5 173°; C2-C4-C5-C6 -70°; C4-C5-O7-C8 -157°; C5-O7-C8-O9 2°; O7-C8-C10-C11 -155° | 0.035 |
| 4 | C1-C2-C4-C5 -164°; C2-C4-C5-C6 -172°; C4-C5-O7-C8 -156°; C5-O7-C8-O9 -2°; O7-C8-C10-C11 -166° | 0.045 |
| 5 | C1-C2-C4-C5 168°; C2-C4-C5-C6 -71°; C4-C5-O7-C8 -159°; C5-O7-C8-O9 0°; O7-C8-C10-C11 -90° | 0.058 |

COC(=O)COC(=S)CCN

| conformer | shape | relative energy (eV) |
| --- | --- | --- |
| 1 | C1-O2-C3-O4 1°; O2-C3-C5-O6 171°; C3-C5-O6-C7 -75°; C5-O6-C7-S8 -3°; O6-C7-C9-C10 -97°; hydrogen bond N11-H···O4 2.25 Å | 0.000 |
| 2 | C1-O2-C3-O4 1°; O2-C3-C5-O6 170°; C3-C5-O6-C7 -72°; C5-O6-C7-S8 -6°; O6-C7-C9-C10 -60° | 0.031 |
| 3 | C1-O2-C3-O4 -2°; O2-C3-C5-O6 -11°; C3-C5-O6-C7 -73°; C5-O6-C7-S8 -7°; O6-C7-C9-C10 -75° | 0.044 |
| 4 | C1-O2-C3-O4 1°; O2-C3-C5-O6 171°; C3-C5-O6-C7 -74°; C5-O6-C7-S8 -5°; O6-C7-C9-C10 -82° | 0.090 |
| 5 | C1-O2-C3-O4 -4°; O2-C3-C5-O6 -14°; C3-C5-O6-C7 -73°; C5-O6-C7-S8 -3°; O6-C7-C9-C10 -82° | 0.107 |